# Computed acidities of O=C1OC(Br)CC1C(F)(F)F (isolated molecules, 298.15 K, ±0.02 eV)

| ion formed | atom | deprotonation enthalpy (eV) |
| --- | --- | --- |
| O=C1OC(Br)C[C-]1C(F)(F)F | C | 14.678 |